Reaction energies (computed, isolated molecules, 298.15 K, ±3 kJ/mol)

reaction: type, reaction enthalpy (kJ/mol), ΔG (kJ/mol)
CCOc1ncco1 + O[N+](=O)[O-] (nitric acid) -> CCOc1nc([N+](=O)[O-])co1 + O (water): nitration of the aromatic ring with nitric acid, -107.2, -102.0
CCOc1ncco1 + ClCl (chlorine) -> CC(Cl)Oc1ncco1 + Cl (hydrogen chloride): chlorination of a saturated carbon, -126.8, -123.6
CCOc1ncco1 + ClCl (chlorine) -> CCOc1nc(Cl)co1 + Cl (hydrogen chloride): chlorination of the aromatic ring, -111.9, -110.1
CCOc1ncco1 + O[N+](=O)[O-] (nitric acid) -> CCOc1ncc([N+](=O)[O-])o1 + O (water): nitration of the aromatic ring with nitric acid, -99.5, -94.2
CCOc1ncco1 + ClCl (chlorine) -> CCOc1ncc(Cl)o1 + Cl (hydrogen chloride): chlorination of the aromatic ring, -105.0, -103.5
CCOc1ncco1 + C (methane) -> CC (ethane) + COc1ncco1: exchange of groups with methane, 24.9, 21.9
CCOc1ncco1 + ClCl (chlorine) -> ClCCOc1ncco1 + Cl (hydrogen chloride): chlorination of a saturated carbon, -110.8, -108.6